# Conformers of C[C@H](CC(=O)O)OC(=O)CCCl (calculated, isolated molecules, atoms numbered as in the SMILES, hydrogens last, machine-learned potential, ±0.1 kcal/mol)

conformer: shape | energy above the lowest (kcal/mol)
1: C1-C2-C3-C4 70°; C2-C3-C4-O5 9°; C3-C4-O6-H19 -178°; C1-C2-O7-C8 -158°; C2-O7-C8-O9 0° | 0.00
2: C1-C2-C3-C4 -179°; C2-C3-C4-O5 89°; C3-C4-O6-H19 174°; C1-C2-O7-C8 -147°; C2-O7-C8-O9 6° | 0.07
3: C1-C2-C3-C4 175°; C2-C3-C4-O5 -18°; C3-C4-O6-H19 178°; C1-C2-O7-C8 -84°; C2-O7-C8-O9 0° | 0.07
4: C1-C2-C3-C4 71°; C2-C3-C4-O5 9°; C3-C4-O6-H19 -179°; C1-C2-O7-C8 -81°; C2-O7-C8-O9 -1° | 0.27
5: C1-C2-C3-C4 -66°; C2-C3-C4-O5 83°; C3-C4-O6-H19 178°; C1-C2-O7-C8 -161°; C2-O7-C8-O9 3° | 0.59